**Calculated geometry and vibrations (gas phase, Å, at the energy minimum)**

CC(C[N+](=O)[O-])C[N+](=O)[O-], C4H8N2O4

18
CC(C[N+](=O)[O-])C[N+](=O)[O-]
H -1.6526 1.4133 -0.9197
O 0.2589 -2.8898 1.0797
H -1.1444 -0.5074 0.5956
C 0.3958 -1.3327 -0.6320
O 0.1195 3.0791 0.8521
H -1.7310 -0.1119 -1.7921
H -0.3214 0.9390 -1.9766
C -1.0620 0.5676 -1.2672
N -0.2375 1.9601 1.1833
O -1.1892 1.7045 1.9044
H 0.9890 0.3236 1.5291
C -0.3878 -0.1405 -0.0981
H -0.2647 -2.0155 -1.1573
N 0.9900 -2.1072 0.4960
H 1.2243 -1.0251 -1.2641
H 1.3163 1.2154 0.0213
O 2.1548 -1.8711 0.7866
C 0.5421 0.7987 0.6588

Vibrational wavenumbers, cm⁻¹: 28, 35, 61, 88, 152, 183, 232, 320, 375, 405, 472, 480, 632, 666, 742, 776, 873, 919, 930, 944, 969, 989, 1141, 1148, 1181, 1218, 1277, 1326, 1353, 1390, 1396, 1414, 1417, 1429, 1480, 1484, 1506, 1514, 1612, 1617, 3041, 3084, 3095, 3100, 3121, 3132, 3166, 3172
Zero-point energy: 365.4 kJ/mol
Entropy at 298.15 K (vibrations below 60 cm^-1 counted as 60): 426.3 J/(mol K)
Rotational constants (GHz): 2.357, 0.746, 0.689

CCCC(C)CCC, C8H18

26
CCCC(C)CCC
H 1.5692 2.4859 0.3802
H 0.2830 1.0195 -1.1996
H 2.7527 -3.1457 -1.2926
C -0.9655 0.1125 0.2788
H -3.5804 -0.6642 -0.2599
H 1.6083 -0.4546 1.1068
C -3.4836 0.2071 0.3886
C 0.3502 0.7712 -0.1335
C 1.5358 -0.1765 0.0491
H 2.9492 -2.5513 0.3542
H 1.3387 -1.1586 -1.8486
H -4.3692 0.8263 0.2526
H 2.4543 0.3707 -0.1849
H -2.2319 1.3304 -0.9559
H -1.0998 -0.8124 -0.2871
H -0.8963 -0.1791 1.3336
C -2.2060 0.9739 0.0776
C 1.4990 -1.4382 -0.8036
H 0.6524 -2.0633 -0.5165
H -2.1540 1.8608 0.7106
C 2.7832 -2.2461 -0.6795
H -3.4788 -0.1486 1.4196
H 3.6452 -1.6558 -0.9914
C 0.6005 2.0602 0.6425
H 0.6028 1.8620 1.7167
H -0.1591 2.8139 0.4423

Vibrational wavenumbers, cm⁻¹: 57, 70, 94, 108, 164, 198, 246, 248, 254, 312, 330, 418, 447, 505, 745, 748, 831, 857, 881, 909, 933, 981, 1003, 1038, 1062, 1070, 1098, 1104, 1176, 1190, 1209, 1256, 1286, 1303, 1312, 1338, 1338, 1364, 1376, 1404, 1412, 1413, 1416, 1417, 1484, 1489, 1500, 1502, 1506, 1507, 1507, 1512, 1516, 1517, 2992, 2999, 3006, 3026, 3027, 3027, 3032, 3032, 3040, 3054, 3074, 3079, 3098, 3106, 3107, 3113, 3113, 3118
Zero-point energy: 646.0 kJ/mol
Entropy at 298.15 K (vibrations below 60 cm^-1 counted as 60): 428.1 J/(mol K)
Rotational constants (GHz): 3.065, 0.888, 0.726

CCC[C@H](C)COC, C7H16O

24
CCC[C@H](C)COC
H -1.5413 -0.5714 2.0300
C -1.9200 -0.9941 1.1004
H -0.4232 1.2558 0.6375
H -0.2789 0.6555 -2.3483
H 1.0397 -1.2813 -0.6707
O 1.0053 -0.7807 1.3254
H 0.2391 -2.4491 0.3899
H 2.6737 -0.8625 2.4610
C -0.8161 0.7962 -0.2722
H -2.8974 -0.5562 0.8992
H -1.3519 -1.1581 -0.9598
H 2.1556 -2.4336 1.8094
H 0.6906 2.9534 -2.5466
H -0.9544 3.0352 -1.9185
H -1.8166 1.2112 -0.4268
H 0.4138 3.2217 -0.8270
C 2.2561 -1.3651 1.5933
C 0.0639 1.1818 -1.4529
C 0.0551 2.6830 -1.7044
C 0.3865 -1.3767 0.2050
H 2.9375 -1.2449 0.7446
C -0.9542 -0.7081 -0.0434
H -2.0525 -2.0666 1.2460
H 1.0894 0.8545 -1.2712

Vibrational wavenumbers, cm⁻¹: 47, 75, 91, 151, 179, 198, 230, 236, 251, 330, 344, 420, 459, 590, 752, 838, 871, 913, 951, 975, 994, 1024, 1068, 1098, 1139, 1163, 1171, 1193, 1210, 1236, 1266, 1286, 1302, 1335, 1365, 1387, 1406, 1411, 1416, 1426, 1481, 1488, 1499, 1500, 1501, 1507, 1512, 1513, 1516, 1531, 2971, 2990, 3008, 3014, 3019, 3025, 3034, 3036, 3043, 3060, 3079, 3108, 3108, 3113, 3121, 3136
Zero-point energy: 584.4 kJ/mol
Entropy at 298.15 K (vibrations below 60 cm^-1 counted as 60): 420.5 J/(mol K)
Rotational constants (GHz): 2.446, 1.196, 0.902